Acidities (computed, gas phase, 298.15 K, from a machine-learned potential, ±0.02 eV)

COC(=O)CC(=O)Oc1ccccc1:

{"ion_formed": "COC(=O)[CH-]C(=O)Oc1ccccc1", "atom": "C", "deprotonation_enthalpy_ev": 14.783}

O=C(O)CCCBr:

{"ion_formed": "O=C([O-])CCCBr", "atom": "O", "deprotonation_enthalpy_ev": 14.725}
{"ion_formed": "O=C(O)[CH-]CCBr", "atom": "C", "deprotonation_enthalpy_ev": 15.567}

C#Cc1ccnc([N+](=O)[O-])c1:

{"ion_formed": "[C-]#Cc1ccnc([N+](=O)[O-])c1", "atom": "C", "deprotonation_enthalpy_ev": 15.353}